Computed bonds broken and formed (gas phase, 298.15 K, bond dissociation enthalpies in kJ/mol, from a machine-learned potential, ±2 kJ/mol)

O=CCC(O)C[N+](=O)[O-] + CCl (chloromethane) -> CCC=O (propanal) + O=[N+]([O-])CC(O)Cl
Broken: C-C in O=CCC(O)C[N+](=O)[O-] 330.3, C-Cl in CCl (chloromethane) 349.7
Formed: C-C in CCC=O (propanal) 349.2, C-Cl in O=[N+]([O-])CC(O)Cl 335.8
ΔH = 680.0 - 685.0 = -5.0 kJ/mol